# Tautomeric equilibria (calculated, gas phase, 298.15 K, ±2 kJ/mol)

| tautomer A | tautomer B | ΔH (A to B) (kJ/mol) | ΔG (A to B) (kJ/mol) | B at equilibrium (%) |
| --- | --- | --- | --- | --- |
| N#CC(N)C(=O)NCC1CCC1 | N#CC(=N)C(O)NCC1CCC1 | 101.2 | 102.2 | <1 |
| N#CC(N)C(=O)NCC1CCC1 | N#CC(N)C(O)=NCC1CCC1 | 59.5 | 60.4 | <1 |
| N#CC(N)C(=O)NCC1CCC1 | N#CC(N)=C(O)NCC1CCC1 | 44.5 | 46.3 | <1 |